Computed isomers (isolated molecules, 298.15 K, ±0.3 kcal/mol):

C15H23FN2O4S

| isomer | relative enthalpy (kcal/mol) |
| --- | --- |
| NS(=O)(=O)[C@@H]1C[C@H](/N=C/[C@]23CCC[C@@H](C(=O)O)C[C@@H]2C3)C[C@@H]1F | 0.0 |
| NS(=O)(=O)[C@@H]1C[C@@H](/N=C/[C@@]23CCC[C@@H](C(=O)O)C[C@H]2C3)C[C@@H]1F | 2.8 |
| NS(=O)(=O)[C@@H]1C[C@@H](/N=C\[C@@]23CCC[C@@H](C(=O)O)C[C@H]2C3)C[C@H]1F | 8.8 |
| NS(=O)(=O)[C@@H]1C[C@@H](/N=C\[C@]23CCC[C@@H](C(=O)O)C[C@@H]2C3)C[C@@H]1F | 8.9 |

C9H10OS

| isomer | relative enthalpy (kcal/mol) |
| --- | --- |
| C=C/C=C(\SC)C(=O)C#CC | 0.0 |
| C=C/C=C(/SC)C(=O)C#CC | 3.0 |

C15H24N4O3S2

| isomer | relative enthalpy (kcal/mol) |
| --- | --- |
| C#CC[C@@](C)(CN(C)[C@@H]1SOC[C@H](OC)C[C@H]1SC)c1nnon1 | 0.0 |
| C#CC[C@@](C)(CN(C)[C@@H]1SOC[C@@H](OC)C[C@H]1SC)c1nnon1 | 1.4 |
| C#CC[C@@](C)(CN(C)[C@@H]1SOC[C@H](OC)C[C@@H]1SC)c1nnon1 | 3.8 |
| C#CC[C@@](C)(CN(C)[C@H]1SOC[C@@H](OC)C[C@H]1SC)c1nnon1 | 3.9 |

C13H21F2NO2Si

| isomer | relative enthalpy (kcal/mol) |
| --- | --- |
| C[C@@H](O[C@H]1CCc2nc([Si](C)(C)C)oc2C1)C(F)F | 0.0 |
| C[C@@H](O[C@@H]1CCc2nc([Si](C)(C)C)oc2C1)C(F)F | 0.2 |

C10H18N6O3

| isomer | relative enthalpy (kcal/mol) |
| --- | --- |
| CN(N)[C@@](N)(O)c1nc(CC(=O)[C@H]2CCNC2)no1 | 0.0 |
| CN(N)[C@@](N)(O)c1nc(CC(=O)[C@@H]2CCNC2)no1 | 2.4 |

C9H8N2O3

| isomer | relative enthalpy (kcal/mol) |
| --- | --- |
| N#CCCC(=O)O/N=C\c1ccco1 | 0.0 |
| N#CCCC(=O)O/N=C/c1ccco1 | 1.2 |